Reaction energies (calculated, isolated molecules, 298.15 K, ±0.8 kcal/mol)

reaction                                                                           type                              reaction enthalpy (kcal/mol)  ΔG (kcal/mol)
CC(=O)c1cccc(C(=O)CN)c1 + CN (methylamine) = CN=C(C)c1cccc(C(=O)CN)c1 + O (water)  imine formation with methylamine  -0.2                          0.9
CC(=O)c1cccc(C(=O)CN)c1 + O (water) = CC(O)(O)c1cccc(C(=O)CN)c1                    hydration of the carbonyl group   -3.3                          8.5